Distorted molecules: calculated forces (kJ/mol/nm, ±9) and positions (nm); atoms in the order of the SMILES, hydrogens last

# OCSSCF

Energy above the relaxed shape: 183.0 kJ/mol

atom	Fx (kJ/mol/nm)	Fy (kJ/mol/nm)	Fz (kJ/mol/nm)	x (nm)	y (nm)	z (nm)
O1	-872	-4025	2048	-0.0069	0.0037	0.1995
C2	-10458	1996	5191	0.0017	-0.1234	0.1241
S3	-258	-152	-2600	-0.0912	-0.1218	-0.0209
S4	-1079	59	1929	0.0468	-0.0548	-0.1738
C5	-764	195	-4489	0.0113	0.1201	-0.1411
F6	1096	531	2777	0.0629	0.1752	-0.0351
H7	1283	3963	-3039	0.0165	0.0535	0.1299
H8	9724	-2506	-1723	0.0886	-0.1399	0.1047
H9	1432	633	-901	-0.0575	-0.1959	0.1906
H10	1084	28	-151	-0.1005	0.1311	-0.1398
H11	-1186	-721	958	0.0627	0.1734	-0.2301

# CC#C[C@H](Br)Cc1cccs1

Energy above the relaxed shape: 24.5 kJ/mol

atom	Fx (kJ/mol/nm)	Fy (kJ/mol/nm)	Fz (kJ/mol/nm)	x (nm)	y (nm)	z (nm)
C1	-4	-9	17	-0.0359	0.3163	-0.1346
C2	1	-1	8	0.0408	0.2180	-0.0590
C3	-452	43	-76	0.1042	0.1370	0.0040
C4	-2193	-510	226	0.1775	0.0360	0.0775
Br5	3434	726	-150	0.3548	0.0724	0.0702
C6	-415	-114	35	0.1551	-0.1058	0.0241
C7	-24	-71	-59	0.0127	-0.1485	0.0403
C8	42	-11	18	-0.0898	-0.1376	-0.0496
C9	-39	-2	-11	-0.2141	-0.1835	0.0019
C10	-8	-8	9	-0.2039	-0.2281	0.1305
S11	4	2	-6	-0.0435	-0.2149	0.1888
H12	6	20	-17	0.0253	0.3609	-0.2125
H13	10	-12	-12	-0.0716	0.3958	-0.0692
H14	2	7	2	-0.1223	0.2695	-0.1815
H15	-381	-102	-10	0.1543	0.0408	0.1835
H16	6	25	10	0.1822	-0.1080	-0.0815
H17	6	9	9	0.2222	-0.1733	0.0771
H18	0	1	-6	-0.0760	-0.0975	-0.1489
H19	11	2	8	-0.3065	-0.1839	-0.0538
H20	-3	5	3	-0.2812	-0.2690	0.1933

# COC/C(=N\Cc1ccc(Cl)cc1)OC

Energy above the relaxed shape: 856.3 kJ/mol

atom	Fx (kJ/mol/nm)	Fy (kJ/mol/nm)	Fz (kJ/mol/nm)	x (nm)	y (nm)	z (nm)
C1	-4245	-2454	-3001	0.1043	0.0147	0.2244
O2	-3529	1569	4023	0.0964	-0.1255	0.1524
C3	3798	560	-1077	-0.0540	-0.1695	0.1892
C4	3240	-419	-10746	-0.1446	-0.0918	0.1070
N5	1316	-3977	6004	-0.1511	-0.0589	-0.0390
C6	3780	6775	10003	-0.0373	-0.1345	-0.1081
C7	85	-641	-4934	0.0592	-0.0112	-0.1190
C8	3181	-2770	3728	0.0126	0.0998	-0.2079
C9	-462	-4449	2461	0.1005	0.2038	-0.2410
C10	3377	-2816	405	0.2252	0.1988	-0.2006
Cl11	-893	-1440	966	0.3402	0.3278	-0.2592
C12	9422	10035	-2471	0.2706	0.0641	-0.1454
C13	-9412	412	-64	0.2055	-0.0355	-0.1128
O14	-8079	4442	3682	-0.2329	-0.0475	0.1748
C15	-3964	-4402	3465	-0.3468	0.0224	0.1024
H16	335	535	-603	0.0340	0.0731	0.1666
H17	5232	1854	-756	0.1974	0.0256	0.2008
H18	-83	-1104	2106	0.0732	0.0366	0.3213
H19	-696	-1488	233	-0.0388	-0.2668	0.1521
H20	1006	-563	-486	-0.0889	-0.1524	0.2933
H21	-665	-151	324	0.0217	-0.2096	-0.0552
H22	-3330	-3323	-9384	-0.0664	-0.1643	-0.1881
H23	-2281	251	-600	-0.0888	0.1065	-0.2192
H24	-2555	5670	-3301	0.0671	0.2827	-0.2807
H25	-2394	-535	-299	0.3892	0.0710	-0.1312
H26	2237	-5050	2614	0.2365	-0.1136	-0.0675
H27	2738	-853	-2337	-0.4338	0.0497	0.1912
H28	1483	3026	-1611	-0.3174	0.1057	0.0564
H29	1360	1305	1657	-0.3978	-0.0506	0.0247

# COC(=O)/C=C/[C@H](C=O)CC(=O)O

Energy above the relaxed shape: 44.4 kJ/mol

atom	Fx (kJ/mol/nm)	Fy (kJ/mol/nm)	Fz (kJ/mol/nm)	x (nm)	y (nm)	z (nm)
C1	1	35	-11	0.2217	-0.4225	0.0800
O2	24	-37	-4	0.1977	-0.2980	0.0131
C3	-11	-9	11	0.1057	-0.2203	0.0722
O4	1	2	-1	0.0469	-0.2507	0.1730
C5	-28	19	25	0.0873	-0.0944	-0.0035
C6	35	16	-41	-0.0014	-0.0037	0.0380
C7	-56	9	0	-0.0257	0.1276	-0.0302
C8	2	-2	12	0.0336	0.2369	0.0574
O9	3	11	-9	-0.0326	0.3178	0.1173
C10	-214	-263	207	-0.1736	0.1525	-0.0542
C11	-6296	-4699	4846	-0.1955	0.2770	-0.1357
O12	7436	4992	-5303	-0.1172	0.3309	-0.1927
O13	-923	44	170	-0.3243	0.3150	-0.1345
H14	-1	4	11	0.2945	-0.4747	0.0190
H15	-3	-4	-8	0.2607	-0.4045	0.1798
H16	-4	-6	-2	0.1295	-0.4795	0.0876
H17	11	-1	-13	0.1471	-0.0803	-0.0924
H18	-12	1	17	-0.0581	-0.0248	0.1280
H19	23	-12	-6	0.0290	0.1301	-0.1246
H20	14	-3	5	0.1436	0.2359	0.0655
H21	7	1	37	-0.2180	0.0690	-0.1087
H22	4	-47	21	-0.2275	0.1625	0.0398
H23	-14	-48	36	-0.3302	0.3940	-0.1896

# FC(F)(F)O[C@H]1O[C@@H]1[SiH3]

Energy above the relaxed shape: 330.0 kJ/mol

atom	Fx (kJ/mol/nm)	Fy (kJ/mol/nm)	Fz (kJ/mol/nm)	x (nm)	y (nm)	z (nm)
F1	788	2580	1530	-0.3031	-0.0005	-0.0280
C2	-9936	-1010	-1515	-0.2275	0.1307	0.0023
F3	-604	-113	3001	-0.2371	0.1630	0.1237
F4	-193	-447	587	-0.2936	0.2245	-0.0707
O5	11504	-3590	-3536	-0.1210	0.1167	-0.0449
C6	419	-423	-2998	-0.0320	0.0011	0.0081
O7	-1320	3599	195	-0.0146	-0.1351	-0.0566
C8	293	-1345	667	0.0929	-0.0255	-0.0636
Si9	1026	4938	2136	0.2337	-0.1255	0.0284
H10	-291	-294	2093	-0.0413	0.0036	0.1103
H11	-295	-645	588	0.1084	0.0273	-0.1603
H12	186	-1040	-673	0.2964	-0.2207	-0.0540
H13	-96	-47	-1653	0.2022	-0.1584	0.1788
H14	-1482	-2164	-423	0.3502	0.0081	0.0536

# CS(=O)(=O)OCc1ccc([N+](=O)[O-])cc1

Energy above the relaxed shape: 168.9 kJ/mol

atom	Fx (kJ/mol/nm)	Fy (kJ/mol/nm)	Fz (kJ/mol/nm)	x (nm)	y (nm)	z (nm)
C1	3454	-2633	3403	-0.1399	0.0551	0.3849
S2	486	3451	2501	0.0202	0.0707	0.3007
O3	40	-2120	750	0.0225	0.2013	0.2337
O4	-1155	387	-938	0.1284	0.0382	0.3918
O5	-1471	-1495	-896	0.0059	-0.0422	0.2002
C6	3149	3076	-1230	0.1100	-0.0631	0.1092
C7	-838	847	1592	0.0689	-0.0405	-0.0356
C8	208	-3503	-2628	0.0145	0.0844	-0.0751
C9	27	363	-884	-0.0330	0.0954	-0.2039
C10	-580	2307	-638	-0.0202	-0.0147	-0.2900
N11	1331	-8405	-755	-0.0686	0.0130	-0.4278
O12	-1557	5183	-812	-0.1114	0.1123	-0.4649
O13	318	2054	1592	-0.0687	-0.0937	-0.5030
C14	-274	-1611	-699	0.0334	-0.1343	-0.2551
C15	-348	1344	-2063	0.0721	-0.1465	-0.1210
H16	214	1488	-776	-0.1439	-0.0528	0.4265
H17	-18	6	-1263	-0.1403	0.1168	0.4780
H18	-2595	877	-2133	-0.2138	0.0635	0.3177
H19	116	-972	339	0.1529	-0.1591	0.1212
H20	-1845	-1749	-339	0.1983	0.0163	0.1319
H21	-191	2967	2825	-0.0001	0.1608	-0.0140
H22	392	-862	717	-0.0762	0.1883	-0.2484
H23	157	1333	1175	0.0341	-0.2203	-0.3296
H24	977	-2332	1158	0.1144	-0.2358	-0.0975

# C/N=C(/C)[C@H]1CO1

Energy above the relaxed shape: 517.3 kJ/mol

atom	Fx (kJ/mol/nm)	Fy (kJ/mol/nm)	Fz (kJ/mol/nm)	x (nm)	y (nm)	z (nm)
C1	3613	2882	3656	0.0293	-0.1240	0.1934
N2	-487	1849	-7139	0.0500	0.0173	0.1671
C3	2977	3580	8613	0.0313	0.0474	0.0215
C4	-5903	-13495	-9245	0.0648	0.1942	-0.0319
C5	-2035	-7574	-5128	-0.0045	-0.0453	-0.0709
C6	3984	-3511	-330	-0.1388	-0.0337	-0.1541
O7	-2732	1903	2173	0.0083	-0.0323	-0.2198
H8	345	-792	-245	0.0236	-0.1213	0.3033
H9	-4957	-2155	-2128	-0.0590	-0.1483	0.1633
H10	548	-878	-308	0.1117	-0.1802	0.1581
H11	5421	10011	11318	0.1022	0.2450	0.0250
H12	64	1633	-862	-0.0284	0.2053	-0.0823
H13	-268	382	-1484	0.1514	0.1624	-0.0885
H14	-843	3107	785	0.0273	-0.1643	-0.0624
H15	-450	1210	-617	-0.1927	0.0534	-0.1310
H16	723	1847	942	-0.1897	-0.1304	-0.1910

# N#CCCOC(=O)CCCl

Energy above the relaxed shape: 30.0 kJ/mol

atom	Fx (kJ/mol/nm)	Fy (kJ/mol/nm)	Fz (kJ/mol/nm)	x (nm)	y (nm)	z (nm)
N1	-141	-190	-758	-0.0857	0.2691	0.2434
C2	232	264	1334	-0.1039	0.2406	0.1321
C3	-422	-590	-49	-0.1272	0.2037	-0.0057
C4	653	1243	1519	-0.1884	0.0625	-0.0184
O5	-702	-109	425	-0.0976	-0.0330	0.0350
C6	2192	766	-2492	-0.0028	-0.0728	-0.0457
O7	-700	-1256	2676	0.0165	-0.0266	-0.1606
C8	49	84	-3402	0.0882	-0.1763	0.0211
C9	-489	-627	1082	0.2321	-0.1660	-0.0339
Cl10	-37	-302	-204	0.3087	-0.0168	0.0302
H11	-78	58	-237	-0.1945	0.2772	-0.0485
H12	269	96	-314	-0.0333	0.2049	-0.0584
H13	-425	17	-5	-0.2753	0.0530	0.0442
H14	-399	-470	-1483	-0.2066	0.0443	-0.1194
H15	-68	218	2037	0.0838	-0.1707	0.1240
H16	144	-23	180	0.0466	-0.2725	-0.0117
H17	-68	707	-319	0.2876	-0.2540	0.0045
H18	-9	116	12	0.2340	-0.1632	-0.1422